## Reaction energies, calculated (isolated molecules, 298.15 K, ±0.8 kcal/mol)

reaction	type	reaction enthalpy (kcal/mol)	Gibbs energy of reaction (kcal/mol)
NCCC=NCCc1ccccc1 + C → C=NCCc1ccccc1 + CCCN	exchange of groups with methane	10.3	7.2
NCCC=NCCc1ccccc1 + ClCl → NCCC=NCC(Cl)c1ccccc1 + Cl	chlorination of a saturated carbon	-28.9	-28.3
NCCC=NCCc1ccccc1 + ClCl → NCCC=NCCc1ccccc1Cl + Cl	chlorination of the aromatic ring	-29.2	-28.2
NCCC=NCCc1ccccc1 + [H][H] → NCCCNCCc1ccccc1	hydrogenation of the C=N bond	-18.0	-9.4
NCCC=NCCc1ccccc1 + O[N+](=O)[O-] → NCCC=NCCc1cccc([N+](=O)[O-])c1 + O	nitration of the aromatic ring with nitric acid	-30.6	-28.8
NCCC=NCCc1ccccc1 + O[N+](=O)[O-] → NCCC=NCCc1ccccc1[N+](=O)[O-] + O	nitration of the aromatic ring with nitric acid	-28.3	-26.5
NCCC=NCCc1ccccc1 + ClCl → NCCC=NCCc1cccc(Cl)c1 + Cl	chlorination of the aromatic ring	-28.9	-28.7
NCCC=NCCc1ccccc1 + ClCl → NC(Cl)CC=NCCc1ccccc1 + Cl	chlorination of a saturated carbon	-35.1	-34.4